# Geometry and vibrations (calculated, isolated molecules, Å, at the energy minimum)

## COC/N=C\C=C/[SiH3], C5H11NOSi

19
C5H11NOSi
H 0.69 2.17 4.13
H 1.52 1.18 0.83
H -0.94 -3.07 -3.81
H -1.23 -1.12 -0.07
C 0.78 1.51 3.27
H 0.86 0.73 -1.47
Si -1.15 -2.40 -2.52
O 0.38 2.27 2.14
C -0.53 -0.28 -0.12
H -0.85 -3.35 -1.43
H 0.15 0.64 3.40
N -0.42 0.41 0.94
C -0.01 -0.91 -2.45
H 1.82 1.19 3.16
C 0.49 1.54 0.95
C 0.17 -0.10 -1.39
H 0.55 -0.68 -3.34
H 0.26 2.25 0.16
H -2.56 -1.99 -2.40

Vibrational wavenumbers, cm⁻¹: 28, 33, 58, 104, 144, 168, 208, 275, 350, 425, 451, 504, 622, 649, 704, 757, 764, 929, 946, 960, 966, 968, 990, 1014, 1082, 1086, 1178, 1186, 1230, 1241, 1332, 1376, 1412, 1427, 1471, 1490, 1496, 1524, 1606, 1680, 2255, 2256, 2268, 2960, 3002, 3078, 3088, 3092, 3137, 3151, 3170
Zero-point energy: 94.8 kcal/mol
Entropy at 298.15 K (vibrations below 60 cm^-1 counted as 60): 426.2 J/(mol K)
Rotational constants (GHz): 6.535, 0.544, 0.518

## COC/N=C\C=C\[SiH3], C5H11NOSi

19
C5H11NOSi
H 0.89 -0.92 -1.85
C -0.71 -0.87 -0.39
C 2.63 2.65 0.71
C 0.48 -0.32 -1.04
Si -2.75 -2.77 0.03
O 1.27 2.82 0.36
H -3.21 -1.84 1.08
H -3.83 -2.97 -0.96
H -0.46 1.87 0.15
H 3.15 2.05 -0.03
N 1.09 0.77 -0.76
H 3.07 3.65 0.76
H 2.72 2.18 1.69
H -2.43 -4.08 0.63
H 0.69 1.07 1.26
C 0.58 1.61 0.31
C -1.25 -2.04 -0.77
H -1.16 -0.30 0.42
H -0.76 -2.56 -1.59

Vibrational wavenumbers, cm⁻¹: 34, 79, 89, 120, 161, 166, 186, 248, 312, 374, 449, 498, 606, 644, 695, 813, 819, 942, 944, 956, 963, 971, 990, 1018, 1088, 1120, 1180, 1186, 1233, 1247, 1330, 1336, 1401, 1413, 1471, 1490, 1496, 1524, 1622, 1682, 2255, 2256, 2262, 2961, 3002, 3078, 3087, 3099, 3117, 3150, 3164
Zero-point energy: 94.8 kcal/mol
Entropy at 298.15 K (vibrations below 60 cm^-1 counted as 60): 422.7 J/(mol K)
Rotational constants (GHz): 6.170, 0.505, 0.481

## CO/N=C\C=C\Br, C4H6BrNO

13
C4H6BrNO
H 0.70 0.02 1.39
H 2.40 0.70 -2.16
O 0.85 0.26 -0.97
C -1.03 -0.23 0.09
H -2.09 -0.66 2.52
C -0.35 -0.20 1.37
C 1.34 0.49 -2.28
Br -0.23 -0.41 4.19
H -2.09 -0.46 0.06
C -1.03 -0.44 2.50
H 1.20 -0.39 -2.90
N -0.51 -0.02 -1.06
H 0.84 1.34 -2.73

Vibrational wavenumbers, cm⁻¹: 77, 90, 124, 165, 203, 270, 286, 431, 523, 682, 797, 803, 898, 903, 977, 1106, 1148, 1186, 1212, 1245, 1304, 1343, 1471, 1491, 1517, 1612, 1663, 3045, 3124, 3157, 3182, 3208, 3227
Zero-point energy: 60.7 kcal/mol
Entropy at 298.15 K (vibrations below 60 cm^-1 counted as 60): 385.4 J/(mol K)
Rotational constants (GHz): 7.345, 0.494, 0.464

## CO/N=C/C=C\C#N, C5H6N2O

14
C5H6N2O
C 0.25 -3.03 0.69
N -0.17 -0.80 0.48
C 0.37 2.90 -1.42
N 1.06 3.07 -2.33
C -0.63 1.48 0.28
H 0.84 -3.81 0.23
C 0.05 0.29 -0.16
H -0.81 -3.26 0.63
H -1.29 1.37 1.13
H 0.73 0.31 -1.01
H 0.55 -2.90 1.73
C -0.49 2.69 -0.29
H -1.02 3.55 0.08
O 0.54 -1.85 -0.05

Vibrational wavenumbers, cm⁻¹: 67, 87, 146, 188, 192, 222, 346, 362, 465, 533, 564, 715, 771, 932, 960, 964, 995, 1100, 1159, 1184, 1218, 1233, 1333, 1433, 1469, 1493, 1515, 1609, 1659, 2272, 3048, 3129, 3144, 3166, 3202, 3220
Zero-point energy: 65.9 kcal/mol
Entropy at 298.15 K (vibrations below 60 cm^-1 counted as 60): 382.1 J/(mol K)
Rotational constants (GHz): 6.361, 0.830, 0.738

## CO/N=C\C=C/C#N, C5H6N2O

14
C5H6N2O
C 1.74 -2.45 1.37
H 0.47 -1.64 -0.75
C 1.30 -1.16 1.80
H 1.58 -0.87 2.80
O -0.85 1.27 -0.55
H 0.28 0.62 1.41
H -0.99 2.22 -2.38
H -2.50 1.49 -1.78
C -1.59 2.02 -1.50
N -0.50 0.06 -1.13
H -1.84 2.95 -1.00
N 2.10 -3.50 1.02
C 0.19 -0.68 -0.33
C 0.58 -0.34 1.02

Vibrational wavenumbers, cm⁻¹: 49, 89, 104, 181, 187, 263, 357, 391, 416, 605, 634, 761, 781, 886, 911, 940, 1000, 1105, 1138, 1185, 1217, 1248, 1334, 1417, 1472, 1492, 1516, 1612, 1658, 2272, 3049, 3131, 3163, 3192, 3208, 3233
Zero-point energy: 66.0 kcal/mol
Entropy at 298.15 K (vibrations below 60 cm^-1 counted as 60): 382.2 J/(mol K)
Rotational constants (GHz): 8.782, 0.831, 0.763

## CO/N=C\C=C\C#N, C5H6N2O

14
C5H6N2O
H 1.44 0.97 -1.27
N 1.40 -0.07 0.43
C -1.16 1.01 -1.92
O 0.54 -0.71 1.29
C -2.56 0.98 -2.20
H -1.27 -0.11 -0.12
C 1.29 -1.26 2.36
C -0.64 0.41 -0.83
C 0.79 0.46 -0.57
H 1.81 -0.47 2.91
H 2.02 -1.98 1.99
H 0.57 -1.75 3.01
N -3.69 0.98 -2.44
H -0.53 1.53 -2.63

Vibrational wavenumbers, cm⁻¹: 78, 90, 119, 147, 191, 220, 345, 382, 414, 558, 566, 721, 836, 906, 907, 999, 1016, 1108, 1167, 1185, 1223, 1278, 1320, 1351, 1472, 1492, 1516, 1624, 1666, 2273, 3049, 3131, 3164, 3186, 3188, 3226
Zero-point energy: 65.9 kcal/mol
Entropy at 298.15 K (vibrations below 60 cm^-1 counted as 60): 384.2 J/(mol K)
Rotational constants (GHz): 7.288, 0.767, 0.697